Hydration of the carbonyl group with O by substituent (calculated, gas phase, 298.15 K, machine-learned potential, ±2 kJ/mol):

substituent,molecule,product,reaction enthalpy (kJ/mol)
H,CP(C)CC(=O)CO,CP(C)CC(O)(O)CO,-23
silyl,CP(C)CC(=O)C(O)[SiH3],CP(C)CC(O)(O)C(O)[SiH3],-12
propargyl,C#CCC(O)C(=O)CP(C)C,C#CCC(O)C(O)(O)CP(C)C,-25
acetamido,CC(=O)NC(O)C(=O)CP(C)C,CC(=O)NC(O)C(O)(O)CP(C)C,-26
isopropyl,CC(C)C(O)C(=O)CP(C)C,CC(C)C(O)C(O)(O)CP(C)C,-14